Distorted molecules: calculated positions (Å) and forces (eV/Å, ±0.009); atoms in the order of the SMILES, hydrogens last

**CN(C)c1cccc(/C=C\OC(F)(F)F)c1**

Energy above the relaxed shape: 5.885 eV

atom	x (Å)	y (Å)	z (Å)	Fx (eV/Å)	Fy (eV/Å)	Fz (eV/Å)
C1	-2.119	-1.930	2.391	0.940	-0.835	-8.513
N2	-1.043	-1.146	1.766	-1.922	0.616	1.563
C3	0.268	-1.575	1.951	0.881	-2.796	-0.630
C4	-1.332	-0.323	0.748	12.720	-0.612	0.260
C5	-2.453	0.047	0.403	-14.222	3.187	-4.762
C6	-2.809	0.862	-0.803	6.550	-2.441	2.836
C7	-1.671	1.246	-1.621	-9.596	0.760	0.271
C8	-0.461	1.058	-1.350	8.814	-4.905	7.613
C9	0.697	1.487	-2.066	-2.513	3.294	-4.782
C10	1.994	1.594	-1.961	0.895	-1.968	1.845
O11	2.550	0.826	-0.834	-0.308	0.811	-2.506
C12	3.875	0.849	-0.988	-0.973	-2.050	8.313
F13	4.297	2.013	-0.724	1.820	3.475	-1.494
F14	4.390	0.173	0.206	-0.928	-0.127	-1.726
F15	4.364	0.241	-1.945	1.449	-0.987	-3.611
C16	-0.133	0.219	-0.016	-5.924	1.753	-3.150
H17	-1.659	-2.402	3.097	1.642	-2.893	4.671
H18	-3.007	-1.478	2.489	-2.627	2.234	1.467
H19	-2.466	-2.703	1.504	0.843	0.905	2.090
H20	0.265	-2.161	2.841	0.254	-0.359	0.860
H21	1.028	-0.835	2.072	0.198	0.711	-0.174
H22	0.577	-2.341	1.158	-0.031	1.093	0.526
H23	-3.448	-0.435	0.891	2.487	1.293	-0.911
H24	-3.769	0.879	-1.123	-2.680	0.506	-0.845
H25	-2.010	1.789	-2.425	-0.128	1.222	-2.264
H26	0.341	2.069	-3.053	0.835	-1.126	2.006
H27	2.707	2.042	-2.665	-0.543	-0.256	0.500
H28	0.840	-0.013	0.184	2.063	-0.506	0.546

**CC(=O)NC[C@H](O)Cl**

Energy above the relaxed shape: 6.751 eV

atom	x (Å)	y (Å)	z (Å)	Fx (eV/Å)	Fy (eV/Å)	Fz (eV/Å)
C1	-1.596	-1.725	0.861	4.501	-4.565	1.421
C2	-0.364	-0.823	0.795	-16.101	-16.920	-26.510
O3	0.187	-0.327	1.460	17.346	15.989	23.422
N4	0.076	-0.698	-0.820	5.236	0.880	8.677
C5	1.084	0.356	-0.871	1.189	-1.787	-4.535
C6	0.896	1.853	-0.519	-0.232	-2.784	-4.371
O7	1.106	2.050	0.701	0.917	2.246	6.519
Cl8	-0.754	2.278	-1.066	-0.952	0.473	-0.313
H9	-1.308	-2.532	1.771	-1.454	2.233	-2.401
H10	-1.881	-2.225	-0.075	0.526	0.121	0.513
H11	-2.235	-1.007	1.061	-4.091	2.697	1.733
H12	-0.732	-0.936	-1.145	-5.496	-0.193	-4.278
H13	1.113	0.416	-2.065	1.244	-0.116	2.223
H14	2.110	-0.114	-0.322	-2.721	1.584	-1.720
H15	1.576	2.445	-1.162	-0.365	-0.247	0.506
H16	0.660	1.435	1.315	0.451	0.389	-0.886